Bonds broken and formed (calculated, gas phase, 298.15 K, bond dissociation enthalpies in kJ/mol, ±3 kJ/mol):

CC(=O)OCC(=O)CC(O)C1CCC1 + ClCl -> OC(CCl)C1CCC1 + CC(=O)OCC(=O)Cl
Broken: C-C in CC(=O)OCC(=O)CC(O)C1CCC1 367.6, Cl-Cl in ClCl 242.0
Formed: C-Cl in OC(CCl)C1CCC1 362.4, C-Cl in CC(=O)OCC(=O)Cl 352.3
ΔH = 609.6 - 714.7 = -105.1 kJ/mol